Calculated isomers (isolated molecules, 298.15 K, machine-learned potential, ±1.1 kJ/mol):

C11H18Si2:

isomer: relative enthalpy (kJ/mol)
C[Si](C)(C)c1cccc(/C=C/[SiH3])c1: 0
C[Si](C)(C)c1cccc(/C=C\[SiH3])c1: 7

C9H12N6O2:

N[C@]1(/C=N/O)C[C@@H](C(=O)c2nccnn2)CN1: 0
N[C@]1(/C=N/O)C[C@H](C(=O)c2nccnn2)CN1: 1
N[C@]1(/C=N\O)C[C@@H](C(=O)c2nccnn2)CN1: 5
N[C@]1(/C=N\O)C[C@H](C(=O)c2nccnn2)CN1: 6

C14H14N2O2:

CC(C)[C@H]1C(=O)NC(=O)[C@@H]1c1ccc(C#N)cc1: 0
CC(C)[C@H]1C(=O)NC(=O)[C@H]1c1ccc(C#N)cc1: 8

C8H16N2S:

C1CS[C@H]2NCNCC[C@@H]2C1: 0
C1CS[C@H]2NCNCC[C@H]2C1: 8

C13H17N5O5:

CC(C)(C)/C(=N/O)c1nc2c(OCCNO)c(C=O)nnc2o1: 0
CC(C)(C)/C(=N\O)c1nc2c(OCCNO)c(C=O)nnc2o1: 6

CH4N2OS:

NC(=O)NS: 0
NC(=S)NO: 160

C14H19F3N3O2P:

C=CC[C@H]1CC[C@H](P(C)C)[C@H]1Oc1cnnc(OC(F)(F)F)n1: 0
C=CC[C@H]1CC[C@@H](P(C)C)[C@H]1Oc1cnnc(OC(F)(F)F)n1: 2
C=CC[C@H]1CC[C@H](P(C)C)[C@@H]1Oc1cnnc(OC(F)(F)F)n1: 7
C=CC[C@H]1CC[C@@H](P(C)C)[C@@H]1Oc1cnnc(OC(F)(F)F)n1: 8

C7H9NO2:

C=CO[C@H](O)/C=C/CC#N: 0
C=CO[C@H](O)/C=C\CC#N: 8